**Computed conformers of CC(=O)C[C@@H]1C[C@H]1/C=C/[SiH3] (isolated molecules, atoms numbered as in the SMILES, hydrogens last, from a machine-learned potential, ±0.4 kJ/mol)**

conformer: shape | energy above the lowest (kJ/mol)
1: C1-C2-C4-C5 -171°; C2-C4-C5-C6 159°; C6-C7-C8-C9 99° | 0.0
2: C1-C2-C4-C5 55°; C2-C4-C5-C6 143°; C6-C7-C8-C9 23° | 1.0
3: C1-C2-C4-C5 177°; C2-C4-C5-C6 -88°; C6-C7-C8-C9 36° | 1.3
4: C1-C2-C4-C5 57°; C2-C4-C5-C6 143°; C6-C7-C8-C9 6° | 1.3
5: C1-C2-C4-C5 -55°; C2-C4-C5-C6 160°; C6-C7-C8-C9 49° | 2.0